Bonds broken and formed, computed (isolated molecules, 298.15 K, bond dissociation enthalpies in kcal/mol, ±0.5 kcal/mol):

C#CN1CCN(F)CC1 + hydrogen sulfide (S) -> FN1CCN(S)CC1 + acetylene (C#C)
Broken: N-C in C#CN1CCN(F)CC1 114.2, S-H in hydrogen sulfide (S) 90.9
Formed: N-S in FN1CCN(S)CC1 62.5, C-H in acetylene (C#C) 133.2
ΔH = 205.1 - 195.7 = 9.4 kcal/mol